# Conformers (calculated, gas phase, atoms numbered as in the SMILES, hydrogens last, from a machine-learned potential, ±0.4 kJ/mol)

## Nc1ccc([C@@H]2CO2)[nH]1

conformer,shape,energy above the lowest (kJ/mol)
1,H10-N1-C2-C3 38°; C4-C5-C6-C7 -131°,0.00
2,H10-N1-C2-C3 86°; C4-C5-C6-C7 53°,9.02

## O=C(O)Cc1ccc(CO)[nH]1

conformer,shape,energy above the lowest (kJ/mol)
1,O1-C2-O3-H12 1°; O1-C2-C4-C5 40°; C2-C4-C5-C6 140°; C7-C8-C9-O10 -123°; C8-C9-O10-H19 54°; hydrogen bond N11-H···O1 2.23 Å,0.00
2,O1-C2-O3-H12 1°; O1-C2-C4-C5 37°; C2-C4-C5-C6 144°; C7-C8-C9-O10 122°; C8-C9-O10-H19 -52°; hydrogen bond N11-H···O1 2.22 Å,0.20
3,O1-C2-O3-H12 1°; O1-C2-C4-C5 -114°; C2-C4-C5-C6 121°; C7-C8-C9-O10 -125°; C8-C9-O10-H19 56°,3.98
4,O1-C2-O3-H12 -1°; O1-C2-C4-C5 -41°; C2-C4-C5-C6 -143°; C7-C8-C9-O10 -136°; C8-C9-O10-H19 -170°; hydrogen bond N11-H···O1 2.27 Å,6.25

## O=C(O)Cc1ccc([SiH3])[nH]1

conformer,shape,energy above the lowest (kJ/mol)
1,O1-C2-O3-H11 1°; O1-C2-C4-C5 37°; C2-C4-C5-C6 147°; hydrogen bond N10-H···O1 2.16 Å,0.00
2,O1-C2-O3-H11 1°; O1-C2-C4-C5 -114°; C2-C4-C5-C6 124°,6.95
3,O1-C2-O3-H11 -176°; O1-C2-C4-C5 153°; C2-C4-C5-C6 92°,17.77

## O=C(O)c1ccc(-c2ccc(F)cc2)[nH]1

conformer,shape,energy above the lowest (kJ/mol)
1,O1-C2-O3-H16 0°; O1-C2-C4-C5 -179°; C6-C7-C8-C9 27°,0.00
2,O1-C2-O3-H16 0°; O1-C2-C4-C5 0°; C6-C7-C8-C9 28°,5.52
3,O1-C2-O3-H16 180°; O1-C2-C4-C5 -179°; C6-C7-C8-C9 -150°,18.34

## O=C(O)c1ccc(Br)[nH]1

conformer,shape,energy above the lowest (kJ/mol)
1,O1-C2-O3-H10 0°; O1-C2-C4-C5 -179°,0.00
2,O1-C2-O3-H10 0°; O1-C2-C4-C5 0°,4.92
3,O1-C2-O3-H10 -180°; O1-C2-C4-C5 -179°,19.20

## O=C(O)c1ccc(C2CC2)[nH]1

conformer,shape,energy above the lowest (kJ/mol)
1,O1-C2-O3-H12 0°; O1-C2-C4-C5 -180°; C6-C7-C8-C9 101°,0.00
2,O1-C2-O3-H12 0°; O1-C2-C4-C5 180°; C6-C7-C8-C9 -34°,1.15
3,O1-C2-O3-H12 0°; O1-C2-C4-C5 180°; C6-C7-C8-C9 145°,1.15
4,O1-C2-O3-H12 0°; O1-C2-C4-C5 0°; C6-C7-C8-C9 29°,5.32
5,O1-C2-O3-H12 0°; O1-C2-C4-C5 0°; C6-C7-C8-C9 -35°,6.74